**Computed reaction thermochemistry (isolated molecules, 298.15 K, from a machine-learned potential, ±0.02 eV)**

reaction	heat of reaction (eV)	ΔG (eV)
CC(F)OC(F)(F)F + chlorine, ClCl = CC(F)(Cl)OC(F)(F)F + hydrogen chloride, Cl	-1.133	-1.084
C1CC(C2CO2)N1 + chlorine, ClCl = ClC1CC(C2CO2)N1 + hydrogen chloride, Cl	-1.510	-1.486
CC(=O)NC=CN(C)C + hydrogen chloride, Cl = CC(=O)NC(Cl)CN(C)C	-0.483	-0.008
NCC(N)CC(N)=O + methane, C = acetamide, CC(N)=O + CC(N)CN	0.234	0.062
CSC[SiH2]CCO + hydrogen peroxide, OO = CS(=O)C[SiH2]CCO + water, O	-2.441	-2.335